A relaxed molecule, calculated positions (Å). Atoms in the order of the SMILES, hydrogens last

atom,x (Å),y (Å),z (Å)
C1,0.877,-1.106,2.287
N2,-0.414,-0.637,1.827
C3,-0.507,-0.248,0.495
C4,0.438,-0.416,-0.446
C5,0.234,-0.070,-1.831
C6,1.055,-0.137,-2.917
C7,0.304,0.368,-4.025
C8,-0.912,0.701,-3.533
O9,-0.977,0.441,-2.197
C10,-1.099,0.230,2.759
C11,-0.379,1.499,3.005
N12,0.234,2.464,3.180
H13,0.790,-1.416,3.326
H14,1.652,-0.335,2.211
H15,1.177,-1.968,1.695
H16,-1.461,0.189,0.226
H17,1.409,-0.825,-0.206
H18,2.067,-0.498,-2.919
H19,0.626,0.468,-5.046
H20,-1.800,1.112,-3.975
H21,-1.221,-0.282,3.712
H22,-2.090,0.463,2.373

Bonds of each atom but hydrogen, with their lengths:
C1: N2 1.449, H13 1.088, H14 1.096, H15 1.088
N2: C1 1.449, C3 1.391, C10 1.446
C3: N2 1.391, C4 1.344, H16 1.083
C4: C3 1.344, C5 1.442, H17 1.081
C5: C4 1.442, C6 1.363, O9 1.364
C6: C5 1.363, C7 1.431, H18 1.074
C7: C6 1.431, C8 1.353, H19 1.075
C8: C7 1.353, O9 1.363, H20 1.074
O9: C5 1.364, C8 1.363
C10: N2 1.446, C11 1.480, H21 1.089, H22 1.089
C11: C10 1.480, N12 1.157
N12: C11 1.157

Double bond: C3=C4
Triple bond: C11#N12
Aromatic bonds: C5:C6, C5:O9, C6:C7, C7:C8, C8:O9

SMILES: CN(/C=C/c1ccco1)CC#N